Reaction thermochemistry (computed, isolated molecules, 298.15 K, machine-learned potential, ±0.03 eV):

reaction: type | reaction enthalpy (eV)
CC(=O)CC(=O)c1cccc(N)c1 + water, O ⇌ CC(=O)CC(O)(O)c1cccc(N)c1: hydration of the carbonyl group | -0.270